# Reaction thermochemistry (calculated, gas phase, 298.15 K, ±0.03 eV)

reaction,ΔH (eV)
N#CC1CC(C(=O)O)OC1=O + CN -> CNC(=O)C1CC(C#N)C(=O)O1 + O,-0.489
N#CC1CC(C(=O)O)OC1=O + ClCl -> N#CC1(Cl)CC(C(=O)O)OC1=O + Cl,-0.907
N#CC1CC(C(=O)O)OC1=O -> N#CC1CCOC1=O + O=C=O,-0.360
N#CC1CC(C(=O)O)OC1=O + O -> NC(=O)C1CC(C(=O)O)OC1=O,-1.096
N#CC1CC(C(N)=O)OC1=O + ClCl -> N#CC1(Cl)CC(C(N)=O)OC1=O + Cl,-0.954
N#CC1CC(C(N)=O)OC1=O + O -> NC(=O)C1CC(C(N)=O)C(=O)O1,-1.060
N#CC1CC(C(N)=O)OC1=O + ClCl -> N#CC1C(=O)OC(C(N)=O)C1Cl + Cl,-1.113
N#CC1CC(C(N)=O)OC1=O + C -> CC1CC(C#N)C(=O)O1 + NC=O,0.272
N#CC1CC(C2CC2)C(=O)O1 + [H][H] -> CC(C)C1CC(C#N)OC1=O,-1.655
N#CC1CC(C2CC2)C(=O)O1 + C -> C#N + CC1CC(C2CC2)C(=O)O1,0.062
N#CC1CC(C2CC2)C(=O)O1 + ClCl -> N#CC1CC(C2CC2Cl)C(=O)O1 + Cl,-1.209
N#CC1CC(C2CC2)C(=O)O1 + [H][H] -> CCCC1CC(C#N)OC1=O,-1.601
N#CC1CC(C=O)C(=O)O1 + CO -> COC(O)C1CC(C#N)OC1=O,-0.703
N#CC1CC(C=O)C(=O)O1 + ClCl -> N#CC1(Cl)CC(C=O)C(=O)O1 + Cl,-1.125
N#CC1CC(C=O)C(=O)O1 + C -> C=O + CC1CC(C#N)OC1=O,0.322
N#CC1CC(C=O)C(=O)O1 + OO -> N#CC1CC(C(=O)O)C(=O)O1 + O,-3.781